Electron affinities of radicals, calculated (isolated molecules, 298.15 K, ±0.5 kcal/mol)

radical	anion	electron affinity (kcal/mol)
[NH]N1CCC(N)CC1	[NH-]N1CCC(N)CC1	4.7
NC1CCN([O])CC1	NC1CCN([O-])CC1	14.8
[NH]C1CCN(O)CC1	[NH-]C1CCN(O)CC1	22.9
[NH]C1CCN(N)CC1	[NH-]C1CCN(N)CC1	22.9
NC(=O)C1CC[N]CC1	NC(=O)C1CC[N-]CC1	24.7
[NH]C1CCN(Br)CC1	[NH-]C1CCN(Br)CC1	27.8
[NH]C1CCN(F)CC1	[NH-]C1CCN(F)CC1	27.9
NC(=O)[C]1CCNCC1	NC(=O)[C-]1CCNCC1	32.4
N#CN1CCC([S])CC1	N#CN1CCC([S-])CC1	59.7
N#CN1CCC([O])CC1	N#CN1CCC([O-])CC1	60.1
[NH]C(=O)C1CCNCC1	[NH-]C(=O)C1CCNCC1	67.2